## Bond dissociation enthalpy by substituent (computed, gas phase, 298.15 K, machine-learned potential, ±0.02 eV)

substituent: molecule, product, bond dissociation enthalpy (eV)
H: Cc1ccc(C2C=CC2)cc1, Cc1ccc(C2[CH]C=C2)cc1 + [H], 3.937
hydroxy: Cc1ccc(C2C=C(O)C2)cc1, Cc1ccc(C2[CH]C(O)=C2)cc1 + [H], 3.979
dimethylamino: Cc1ccc(C2C=C(N(C)C)C2)cc1, Cc1ccc(C2[CH]C(N(C)C)=C2)cc1 + [H], 3.987
acetoxy: CC(=O)OC1=CC(c2ccc(C)cc2)C1, CC(=O)OC1=CC(c2ccc(C)cc2)[CH]1 + [H], 3.996
2-furyl: Cc1ccc(C2C=C(c3ccco3)C2)cc1, Cc1ccc(C2[CH]C(c3ccco3)=C2)cc1 + [H], 4.015
vinyl: C=CC1=CC(c2ccc(C)cc2)C1, C=CC1=CC(c2ccc(C)cc2)[CH]1 + [H], 4.038

2-hydroxyethyl: O=CN(CS)CCCO, O=CN([CH]S)CCCO + [H], 3.948
bromo: O=CN(CS)CBr, O=CN([CH]S)CBr + [H], 4.008
H: CN(C=O)CS, CN([CH]S)C=O + [H], 4.036
4-methylphenyl: Cc1ccc(CN(C=O)CS)cc1, Cc1ccc(CN([CH]S)C=O)cc1 + [H], 4.057
2-furyl: O=CN(CS)Cc1ccco1, O=CN([CH]S)Cc1ccco1 + [H], 4.069
acetoxy: CC(=O)OCN(C=O)CS, CC(=O)OCN([CH]S)C=O + [H], 4.082
propynyl: CC#CCN(C=O)CS, CC#CCN([CH]S)C=O + [H], 4.121